**Conformers, calculated (gas phase, atoms numbered as in the SMILES, hydrogens last, ±0.1 kcal/mol)**

NNCS[C@@H]1CCCO1

conformer: shape | relative energy (kcal/mol)
1: H10-N1-N2-C3 -29°; N1-N2-C3-S4 51°; N2-C3-S4-C5 57°; C3-S4-C5-C6 171° | 0.00
2: H10-N1-N2-C3 -80°; N1-N2-C3-S4 75°; N2-C3-S4-C5 70°; C3-S4-C5-C6 177° | 1.62
3: H10-N1-N2-C3 -81°; N1-N2-C3-S4 64°; N2-C3-S4-C5 81°; C3-S4-C5-C6 63°; hydrogen bond N2-H···O9 2.27 Å | 2.16
4: H10-N1-N2-C3 -161°; N1-N2-C3-S4 76°; N2-C3-S4-C5 68°; C3-S4-C5-C6 178° | 3.93
5: H10-N1-N2-C3 -85°; N1-N2-C3-S4 -168°; N2-C3-S4-C5 -82°; C3-S4-C5-C6 69° | 4.33

OB(O)COCOCC1CCC1

1: H13-O1-B2-O3 -174°; O1-B2-O3-H14 2°; O1-B2-C4-O5 27°; B2-C4-O5-C6 -92°; C4-O5-C6-O7 74°; hydrogen bond O1-H···O7 1.84 Å | 0.00
2: H13-O1-B2-O3 -2°; O1-B2-O3-H14 173°; O1-B2-C4-O5 155°; B2-C4-O5-C6 92°; C4-O5-C6-O7 -76°; hydrogen bond O3-H···O7 1.84 Å | 1.10
3: H13-O1-B2-O3 -180°; O1-B2-O3-H14 180°; O1-B2-C4-O5 0°; B2-C4-O5-C6 177°; C4-O5-C6-O7 67°; hydrogen bond O1-H···O5 2.16 Å | 3.49
4: H13-O1-B2-O3 180°; O1-B2-O3-H14 180°; O1-B2-C4-O5 -3°; B2-C4-O5-C6 179°; C4-O5-C6-O7 -180°; hydrogen bond O1-H···O5 2.12 Å | 5.34
5: H13-O1-B2-O3 0°; O1-B2-O3-H14 -1°; O1-B2-C4-O5 177°; B2-C4-O5-C6 75°; C4-O5-C6-O7 171° | 9.49

COC(=O)C[C@@H](O)CP(C)(C)=O

1: C1-O2-C3-O4 0°; O2-C3-C5-C6 -180°; C3-C5-C6-O7 170°; C5-C6-O7-H19 176°; C5-C6-C8-P9 173°; hydrogen bond O7-H···O12 1.92 Å | 0.00
2: C1-O2-C3-O4 0°; O2-C3-C5-C6 -94°; C3-C5-C6-O7 172°; C5-C6-O7-H19 70°; C5-C6-C8-P9 -65°; hydrogen bond O7-H···O12 1.89 Å | 1.25
3: C1-O2-C3-O4 3°; O2-C3-C5-C6 115°; C3-C5-C6-O7 -57°; C5-C6-O7-H19 175°; C5-C6-C8-P9 176°; hydrogen bond O7-H···O12 1.88 Å | 1.54
4: C1-O2-C3-O4 -10°; O2-C3-C5-C6 -153°; C3-C5-C6-O7 -51°; C5-C6-O7-H19 37°; C5-C6-C8-P9 -57°; hydrogen bond O7-H···O4 1.87 Å | 2.14
5: C1-O2-C3-O4 0°; O2-C3-C5-C6 -173°; C3-C5-C6-O7 -58°; C5-C6-O7-H19 59°; C5-C6-C8-P9 67°; hydrogen bond O7-H···O4 2.06 Å | 2.28